Proton affinities, calculated (isolated molecules, 298.15 K, machine-learned potential, ±1.9 kJ/mol):

C#CCSCC#N:

ion formed,atom,proton affinity (kJ/mol)
C#CCSCC#[NH+],N,792.2
C#CC[SH+]CC#N,S,766.0

C#CCSCC(=O)O:

ion formed,atom,proton affinity (kJ/mol)
C#CCSCC(O)=[OH+],O,829.3
C#CC[SH+]CC(=O)O,S,819.0
C#CCSCC(=O)[OH2+],O,750.1

C#CCSCC(=O)OC:

ion formed,atom,proton affinity (kJ/mol)
C#CCSCC(=[OH+])OC,O,856.9
C#CC[SH+]CC(=O)OC,S,834.0
C#CCSCC(=O)[OH+]C,O,781.9